Conformers (calculated, isolated molecules, atoms numbered as in the SMILES, hydrogens last, machine-learned potential, ±0.4 kJ/mol)

c1cc2c(cn1)CCOCC2

conformer: shape; energy above the lowest (kJ/mol)
- 1: differs in other angles; 0.0
- 2: differs in other angles; 15.3

N[C@H]1C[C@H](CNc2cncc3snnc23)CS1

conformer: shape | energy above the lowest (kJ/mol)
- 1: H18-N1-C2-C3 -66°; C3-C4-C5-N6 179°; C4-C5-N6-C7 -70°; C5-N6-C7-C8 -12° | 0.0
- 2: H18-N1-C2-C3 176°; C3-C4-C5-N6 -179°; C4-C5-N6-C7 -67°; C5-N6-C7-C8 -18° | 0.8
- 3: H18-N1-C2-C3 177°; C3-C4-C5-N6 67°; C4-C5-N6-C7 179°; C5-N6-C7-C8 -14° | 3.3
- 4: H18-N1-C2-C3 177°; C3-C4-C5-N6 -62°; C4-C5-N6-C7 -103°; C5-N6-C7-C8 13° | 4.3

N[C@H]1C[C@@H](CNc2cncc3snnc23)CS1

- 1: H18-N1-C2-C3 76°; C3-C4-C5-N6 58°; C4-C5-N6-C7 -174°; C5-N6-C7-C8 -8°; hydrogen bond N6-H···N1 1.97 Å | 0.0
- 2: H18-N1-C2-C3 -68°; C3-C4-C5-N6 178°; C4-C5-N6-C7 69°; C5-N6-C7-C8 17° | 5.8
- 3: H18-N1-C2-C3 174°; C3-C4-C5-N6 -63°; C4-C5-N6-C7 -68°; C5-N6-C7-C8 -17° | 6.1
- 4: H18-N1-C2-C3 174°; C3-C4-C5-N6 -64°; C4-C5-N6-C7 -179°; C5-N6-C7-C8 -14° | 7.7
- 5: H18-N1-C2-C3 -69°; C3-C4-C5-N6 -179°; C4-C5-N6-C7 -86°; C5-N6-C7-C8 -21° | 9.7

CNCO[C@]1(N)CN1

- 1: C1-N2-C3-O4 57°; N2-C3-O4-C5 81°; C3-O4-C5-N6 -162°; O4-C5-N6-H15 -67° | 0.0
- 2: C1-N2-C3-O4 -61°; N2-C3-O4-C5 -90°; C3-O4-C5-N6 -87°; O4-C5-N6-H15 59° | 1.0
- 3: C1-N2-C3-O4 78°; N2-C3-O4-C5 68°; C3-O4-C5-N6 -86°; O4-C5-N6-H15 -65° | 1.7
- 4: C1-N2-C3-O4 -173°; N2-C3-O4-C5 70°; C3-O4-C5-N6 -86°; O4-C5-N6-H15 51° | 4.9
- 5: C1-N2-C3-O4 61°; N2-C3-O4-C5 -162°; C3-O4-C5-N6 -76°; O4-C5-N6-H15 -56° | 5.7

OC[C@H](O)[C@H](O)Cc1ccccc1

- 1: H14-O1-C2-C3 61°; O1-C2-C3-O4 48°; C2-C3-O4-H18 -33°; C2-C3-C5-O6 46°; C3-C5-O6-H20 180°; hydrogen bond O1-H···O6 1.97 Å; hydrogen bond O4-H···O1 2.13 Å | 0.0
- 2: H14-O1-C2-C3 -71°; O1-C2-C3-O4 64°; C2-C3-O4-H18 -101°; C2-C3-C5-O6 72°; C3-C5-O6-H20 -58°; hydrogen bond O4-H···O6 2.13 Å; hydrogen bond O6-H···O1 2.06 Å | 1.4
- 3: H14-O1-C2-C3 43°; O1-C2-C3-O4 -53°; C2-C3-O4-H18 -83°; C2-C3-C5-O6 67°; C3-C5-O6-H20 175°; hydrogen bond O1-H···O4 2.20 Å; hydrogen bond O4-H···O6 2.17 Å | 2.9
- 4: H14-O1-C2-C3 172°; O1-C2-C3-O4 -57°; C2-C3-O4-H18 42°; C2-C3-C5-O6 -61°; C3-C5-O6-H20 -76°; hydrogen bond O4-H···O1 2.18 Å | 3.2
- 5: H14-O1-C2-C3 -57°; O1-C2-C3-O4 71°; C2-C3-O4-H18 -179°; C2-C3-C5-O6 -35°; C3-C5-O6-H20 68°; hydrogen bond O6-H···O1 2.26 Å | 4.1